Calculated geometry and vibrations (gas phase, Å, at the energy minimum)

CC(=O)Oc1cc(-c2ccc(C)cc2)n[nH]1, C12H12N2O2

28
C12H12N2O2
C -0.2437 5.5418 -2.4234
H 0.7012 -1.6350 -1.4391
C -0.1319 0.3404 0.2177
H -0.5267 6.5448 -2.1275
H 0.5228 0.6172 -1.9248
H 0.7987 5.5179 -2.7331
C -0.2460 -1.5671 1.8087
N -0.5945 1.1841 1.1398
C 0.6344 -3.3309 -0.1380
H -0.5855 -0.8755 2.5659
C -0.0872 -2.9132 2.1025
N -0.6202 2.3874 0.5357
C 0.1441 1.0077 -0.9990
C 0.4763 -1.9837 -0.4404
C 0.3534 -3.8189 1.1362
C -0.1862 2.3121 -0.7379
O -0.0892 3.3507 -1.6224
C 0.4913 -5.2809 1.4535
C -0.4452 4.6131 -1.2691
H -0.8476 5.2116 -3.2657
H 0.9813 -4.0120 -0.9045
H -0.4452 -5.8081 1.2662
H 1.2607 -5.7455 0.8394
O -0.8593 4.9137 -0.1820
C 0.0342 -1.0840 0.5285
H 0.7504 -5.4318 2.5000
H -0.9331 3.2130 1.0118
H -0.3074 -3.2689 3.1011

Frequencies (harmonic, cm-1): 10, 23, 34, 60, 77, 82, 96, 183, 194, 242, 303, 315, 365, 393, 402, 410, 484, 514, 570, 586, 603, 640, 650, 686, 710, 728, 763, 786, 812, 838, 856, 928, 963, 964, 992, 1007, 1025, 1038, 1054, 1064, 1072, 1081, 1131, 1171, 1203, 1225, 1246, 1269, 1299, 1315, 1338, 1403, 1415, 1417, 1451, 1480, 1487, 1487, 1496, 1500, 1517, 1575, 1606, 1629, 1668, 1809, 3037, 3069, 3104, 3127, 3145, 3170, 3172, 3188, 3191, 3208, 3282, 3680
Zero-point energy: 580.9 kJ/mol
Entropy at 298.15 K (vibrations below 60 cm^-1 counted as 60): 517.3 J/(mol K)
Rotational constants (GHz): 2.514, 0.194, 0.180

CC(=O)Oc1cc(-c2ccc(F)cc2)n[nH]1, C11H9FN2O2

25
C11H9FN2O2
C 4.1898 -3.3192 0.1929
O 2.9923 -2.5375 -1.7441
N -0.0893 -0.0600 -1.4972
C 0.5069 -0.3278 0.6763
H 3.7056 -4.0165 0.8733
F -4.6318 3.7438 0.7805
H 1.3942 -1.2992 -2.2114
O 2.3809 -1.8420 0.3182
H -3.1362 2.7105 2.6108
C -3.3190 2.5667 -0.7722
H 4.8113 -3.8552 -0.5143
C 1.3459 -1.0639 -0.1203
C -1.8184 1.5573 1.3423
N 0.9695 -0.8858 -1.4019
C -2.2596 1.7056 -1.0169
C -3.6076 2.9080 0.5378
H 0.5415 -0.2580 1.7474
H -1.2403 1.1709 2.1698
H -3.9151 2.9731 -1.5754
C -2.8775 2.4190 1.6040
C -0.3777 0.2834 -0.2425
H 4.7932 -2.6387 0.7893
C -1.4969 1.1912 0.0354
C 3.1493 -2.5477 -0.5531
H -2.0108 1.4221 -2.0288

Frequencies (harmonic, cm-1): 11, 34, 61, 79, 82, 97, 194, 196, 242, 322, 333, 392, 412, 413, 420, 489, 524, 573, 586, 604, 639, 646, 686, 709, 735, 764, 787, 828, 834, 859, 928, 957, 963, 987, 1025, 1034, 1053, 1072, 1081, 1113, 1171, 1178, 1227, 1264, 1267, 1301, 1315, 1323, 1402, 1415, 1454, 1480, 1487, 1488, 1517, 1572, 1611, 1645, 1663, 1810, 3069, 3144, 3188, 3192, 3207, 3217, 3220, 3281, 3679
Zero-point energy: 487.8 kJ/mol
Entropy at 298.15 K (vibrations below 60 cm^-1 counted as 60): 495.1 J/(mol K)
Rotational constants (GHz): 2.547, 0.189, 0.176

CC(=O)Oc1cc(-c2cccs2)[nH]n1, C9H8N2O2S

22
C9H8N2O2S
C 0.3520 -0.1628 -0.1282
C 1.6881 -1.7897 -2.2820
O 1.3238 -2.4922 -1.3820
H -1.1313 -0.8800 2.4994
H 2.2086 -1.8639 -4.3508
N -0.1816 1.1428 -1.9191
H -2.5917 2.8050 4.2757
O 1.3328 -0.4837 -2.4287
C 2.6083 -2.1879 -3.3939
N -0.8128 1.5631 -0.8071
C -0.5340 0.8139 0.2862
C 0.5184 0.1046 -1.4987
C -1.9528 0.7687 3.7345
H 0.8020 -0.9365 0.4615
H 2.7461 -3.2626 -3.3760
H -1.4727 2.3156 -0.8782
C -1.1194 1.0721 1.5877
C -2.1596 2.1093 3.5770
H -2.2201 0.2289 4.6292
S -1.6132 2.6569 2.0504
H 3.5673 -1.6927 -3.2496
C -1.3581 0.1710 2.5924

Frequencies (harmonic, cm-1): 20, 37, 62, 73, 78, 112, 158, 267, 272, 346, 388, 405, 449, 483, 524, 583, 590, 610, 655, 689, 698, 708, 763, 771, 808, 848, 865, 920, 927, 947, 1006, 1041, 1060, 1071, 1080, 1103, 1203, 1214, 1244, 1265, 1304, 1386, 1410, 1429, 1474, 1480, 1484, 1488, 1514, 1565, 1635, 1822, 3067, 3145, 3185, 3216, 3230, 3258, 3308, 3673
Zero-point energy: 421.2 kJ/mol
Entropy at 298.15 K (vibrations below 60 cm^-1 counted as 60): 478.9 J/(mol K)
Rotational constants (GHz): 1.966, 0.277, 0.246

CC(=O)Oc1cc(C(C)(C)C)n[nH]1, C9H14N2O2

27
C9H14N2O2
N 0.4850 -1.3871 0.8848
H -0.1858 2.8367 -1.0435
H 3.0261 0.9061 -1.0625
H -1.0247 1.8025 -2.2090
C -2.6103 -2.1888 3.8232
C 1.1149 0.2308 -2.9087
H 2.2080 2.3111 -0.3743
H -2.6953 -1.2741 4.4059
H 0.1626 -0.2109 -3.2042
H 1.4803 0.8452 -3.7331
O -0.4868 -2.8188 2.8789
N 1.1884 -0.8272 -0.1208
C -0.7279 0.3294 0.2347
C -0.6600 -0.7196 1.1179
H 2.6771 2.3144 -2.0805
H -2.4748 -3.0409 4.4785
H -3.5241 -2.2984 3.2435
C 0.4606 0.2133 -0.5204
H -1.5164 1.0544 0.1589
C 2.3013 1.6919 -1.2670
H 0.8122 -2.1994 1.3740
C -1.4395 -2.0860 2.8986
O -1.6004 -1.0283 2.0639
C 0.9494 1.0852 -1.6498
H 0.3083 2.8304 -2.7371
H 1.8240 -0.5754 -2.7306
C -0.0522 2.2034 -1.9214

Frequencies (harmonic, cm-1): 14, 41, 61, 90, 124, 141, 221, 235, 262, 286, 288, 301, 330, 360, 371, 400, 457, 493, 570, 572, 605, 634, 693, 740, 764, 794, 850, 929, 950, 958, 966, 987, 1025, 1049, 1057, 1064, 1072, 1135, 1166, 1251, 1252, 1268, 1277, 1306, 1396, 1398, 1410, 1421, 1426, 1480, 1483, 1486, 1487, 1494, 1495, 1506, 1510, 1518, 1537, 1607, 1807, 3027, 3028, 3032, 3069, 3101, 3104, 3106, 3110, 3124, 3127, 3145, 3188, 3283, 3683
Zero-point energy: 592.1 kJ/mol
Entropy at 298.15 K (vibrations below 60 cm^-1 counted as 60): 484.8 J/(mol K)
Rotational constants (GHz): 2.344, 0.368, 0.343

CC(=O)Oc1cc(F)n[nH]1, C5H5FN2O2

15
C5H5FN2O2
C 1.5794 0.2610 -0.0954
H 3.6341 0.3407 -0.5858
C -0.7602 -0.1112 0.0668
N -2.2639 0.5884 1.5681
H -0.2694 1.1033 1.7145
H -2.1701 -1.2573 -1.1874
O 0.4314 -0.2936 -0.5729
F -4.1342 -0.3848 0.7107
C 2.7264 -0.0964 -0.9840
H 2.5371 0.2764 -1.9883
C -2.8351 -0.1524 0.6499
N -0.9628 0.6055 1.1884
O 1.6317 0.9358 0.8962
H 2.8201 -1.1783 -1.0437
C -1.9645 -0.6372 -0.3370

Frequencies (harmonic, cm-1): 49, 64, 92, 177, 241, 316, 348, 406, 486, 547, 583, 599, 686, 694, 702, 766, 778, 924, 1002, 1025, 1062, 1072, 1170, 1196, 1262, 1296, 1413, 1445, 1479, 1487, 1535, 1556, 1626, 1814, 3070, 3146, 3189, 3301, 3689
Zero-point energy: 276.9 kJ/mol
Entropy at 298.15 K (vibrations below 60 cm^-1 counted as 60): 395.4 J/(mol K)
Rotational constants (GHz): 4.868, 0.702, 0.616

CC(=O)Oc1cc(S(C)(=O)=O)[nH]n1, C6H8N2O4S

21
C6H8N2O4S
N 1.1008 0.7584 1.4940
O 2.4739 -2.5734 0.5037
O -0.5778 1.9550 -1.1835
C 1.0853 -0.4131 0.8243
S 1.8268 -1.8268 1.5336
C -2.1083 2.4811 -2.8732
O -1.8557 0.2608 -1.9727
H -2.8220 2.0368 -3.5568
N 0.4823 1.7384 0.8295
H 0.1836 -0.9211 -1.1272
H 1.5731 0.9371 2.3639
H -0.0996 -2.1819 2.8380
C -1.5385 1.4152 -1.9926
H -1.3084 2.9721 -3.4222
H 0.8824 -3.6550 2.5821
C 0.4002 -0.2098 -0.3551
C 0.4558 -2.7704 2.1137
H -0.1637 -3.0476 1.2658
O 2.5519 -1.3396 2.6717
C 0.0544 1.1506 -0.2798
H -2.5968 3.2332 -2.2572

Frequencies (harmonic, cm-1): 23, 48, 66, 79, 88, 123, 178, 215, 257, 284, 316, 377, 381, 395, 474, 505, 558, 576, 596, 620, 683, 698, 774, 786, 829, 935, 971, 980, 1002, 1022, 1039, 1072, 1133, 1184, 1222, 1256, 1287, 1357, 1390, 1403, 1414, 1458, 1461, 1480, 1484, 1487, 1496, 1574, 1827, 3061, 3069, 3145, 3167, 3179, 3186, 3310, 3653
Zero-point energy: 398.5 kJ/mol
Entropy at 298.15 K (vibrations below 60 cm^-1 counted as 60): 480.8 J/(mol K)
Rotational constants (GHz): 1.872, 0.351, 0.320